Conformers, calculated (gas phase, atoms numbered as in the SMILES, hydrogens last, from a machine-learned potential, ±0.004 eV):

C=C/N=C/C=C\C(C)=O:

{"conformer": "1", "shape": "C1-C2-N3-C4 180°; N3-C4-C5-C6 179°; C5-C6-C7-C8 -179°", "energy_above_the_lowest_ev": 0.000}
{"conformer": "2", "shape": "C1-C2-N3-C4 179°; N3-C4-C5-C6 179°; C5-C6-C7-C8 0°", "energy_above_the_lowest_ev": 0.106}
{"conformer": "3", "shape": "C1-C2-N3-C4 -179°; N3-C4-C5-C6 14°; C5-C6-C7-C8 70°", "energy_above_the_lowest_ev": 0.205}

18
C=C/N=C/C=C\C(C)=O conformer 1, 0.000 eV
C 3.395 2.562 -0.967
C 2.573 1.518 -0.823
N 1.331 1.670 -0.203
C 0.607 0.610 -0.116
C -0.694 0.719 0.521
C -1.598 -0.264 0.696
C -1.460 -1.681 0.270
C -2.641 -2.563 0.582
O -0.473 -2.117 -0.293
H 4.353 2.447 -1.448
H 3.104 3.536 -0.602
H 2.845 0.529 -1.186
H 0.928 -0.357 -0.497
H -0.930 1.714 0.879
H -2.528 -0.015 1.191
H -3.539 -2.159 0.114
H -2.818 -2.579 1.658
H -2.455 -3.569 0.222

18
C=C/N=C/C=C\C(C)=O conformer 2, 0.106 eV
C -2.664 -2.438 -1.633
C -1.578 -1.754 -1.263
N -1.678 -0.692 -0.362
C -0.580 -0.106 -0.040
C -0.634 1.003 0.896
C 0.363 1.757 1.399
C 1.831 1.711 1.184
C 2.482 0.707 0.267
O 2.514 2.522 1.784
H -2.588 -3.262 -2.326
H -3.633 -2.172 -1.237
H -0.592 -2.008 -1.650
H 0.370 -0.430 -0.459
H -1.643 1.230 1.218
H 0.096 2.544 2.092
H 2.268 -0.309 0.595
H 2.113 0.820 -0.752
H 3.554 0.877 0.285

18
C=C/N=C/C=C\C(C)=O conformer 3, 0.205 eV
C 2.245 1.945 0.607
C 1.469 1.115 1.310
N 0.306 0.586 0.748
C -0.400 -0.195 1.478
C -1.619 -0.812 0.969
C -1.969 -0.854 -0.325
C -1.182 -0.307 -1.479
C 0.102 -0.998 -1.854
O -1.661 0.580 -2.150
H 3.146 2.356 1.035
H 1.972 2.217 -0.402
H 1.721 0.831 2.331
H -0.119 -0.415 2.513
H -2.287 -1.241 1.705
H -2.930 -1.273 -0.598
H -0.158 -1.872 -2.455
H 0.713 -0.329 -2.453
H 0.650 -1.334 -0.979

CN(C)c1ccc2nc(C(C)(C)C)[nH]c2c1:

{"conformer": "1", "shape": "C1-N2-C4-C5 -56°; N8-C9-C10-C11 -9°", "energy_above_the_lowest_ev": 0.000}
{"conformer": "2", "shape": "C1-N2-C4-C5 164°; N8-C9-C10-C11 133°", "energy_above_the_lowest_ev": 0.008}
{"conformer": "3", "shape": "C1-N2-C4-C5 -125°; N8-C9-C10-C11 2°", "energy_above_the_lowest_ev": 0.030}

N[C@H](C(=O)O)C(=O)OCBr:

{"conformer": "1", "shape": "H11-N1-C2-C3 -147°; N1-C2-C3-O4 -165°; C2-C3-O5-H14 -5°; N1-C2-C6-O7 27°; C2-C6-O8-C9 -177°; hydrogen bond O5-H···N1 1.90 Å", "energy_above_the_lowest_ev": 0.000}
{"conformer": "2", "shape": "H11-N1-C2-C3 164°; N1-C2-C3-O4 -46°; C2-C3-O5-H14 179°; N1-C2-C6-O7 -14°; C2-C6-O8-C9 176°", "energy_above_the_lowest_ev": 0.064}
{"conformer": "3", "shape": "H11-N1-C2-C3 93°; N1-C2-C3-O4 -163°; C2-C3-O5-H14 -5°; N1-C2-C6-O7 28°; C2-C6-O8-C9 -174°; hydrogen bond O5-H···N1 1.91 Å", "energy_above_the_lowest_ev": 0.102}
{"conformer": "4", "shape": "H11-N1-C2-C3 -155°; N1-C2-C3-O4 -160°; C2-C3-O5-H14 -5°; N1-C2-C6-O7 -129°; C2-C6-O8-C9 178°; hydrogen bond O5-H···N1 1.96 Å", "energy_above_the_lowest_ev": 0.153}

16
N[C@H](C(=O)O)C(=O)OCBr conformer 1, 0.000 eV
N -1.834 -0.766 -0.823
C -0.949 -0.219 0.191
C -1.417 1.196 0.598
O -0.725 1.960 1.208
O -2.665 1.459 0.225
C 0.490 -0.131 -0.277
O 0.805 -0.021 -1.429
O 1.349 -0.182 0.755
C 2.706 -0.030 0.422
Br 3.491 -1.723 -0.106
H -1.916 -1.768 -0.734
H -1.445 -0.573 -1.740
H -0.991 -0.820 1.099
H -2.950 0.682 -0.297
H 2.836 0.648 -0.412
H 3.216 0.287 1.320

16
N[C@H](C(=O)O)C(=O)OCBr conformer 2, 0.064 eV
N -1.675 -0.279 -1.692
C -0.797 0.375 -0.753
C 0.440 0.846 -1.496
O 1.038 0.156 -2.277
O 0.782 2.101 -1.188
C -0.379 -0.518 0.414
O -0.906 -1.553 0.699
O 0.648 0.033 1.104
C 1.055 -0.669 2.251
Br -0.034 -0.196 3.784
H -2.358 -0.826 -1.184
H -1.129 -0.928 -2.245
H -1.286 1.246 -0.312
H 1.582 2.303 -1.693
H 2.064 -0.354 2.473
H 0.955 -1.738 2.117

16
N[C@H](C(=O)O)C(=O)OCBr conformer 3, 0.102 eV
N 0.154 2.184 0.104
C -0.146 0.832 0.541
C 0.820 0.413 1.671
O 0.982 -0.727 1.998
O 1.423 1.447 2.250
C -0.033 -0.186 -0.576
O 0.701 -0.051 -1.521
O -0.836 -1.235 -0.380
C -0.670 -2.271 -1.341
Br -1.996 -3.604 -0.978
H 0.796 2.142 -0.681
H -0.678 2.661 -0.209
H -1.147 0.783 0.968
H 1.151 2.231 1.734
H -0.830 -1.894 -2.344
H 0.309 -2.725 -1.236

16
N[C@H](C(=O)O)C(=O)OCBr conformer 4, 0.153 eV
N -0.950 1.606 -0.440
C -0.417 0.389 -1.034
C -1.489 -0.712 -1.037
O -1.217 -1.874 -1.139
O -2.734 -0.246 -0.953
C 0.832 -0.163 -0.377
O 1.848 -0.462 -0.937
O 0.642 -0.259 0.957
C 1.741 -0.818 1.659
Br 1.415 -0.555 3.530
H -0.458 2.423 -0.772
H -0.863 1.576 0.568
H -0.167 0.576 -2.077
H -2.650 0.717 -0.819
H 1.802 -1.884 1.473
H 2.663 -0.314 1.398

CP(C)[C@H]1N[C@@H](S)Oc2ccc3ccnnc3c21:

{"conformer": "1", "shape": "C1-P2-C4-N5 -78°; N5-C6-S7-H28 -55°", "energy_above_the_lowest_ev": 0.000}
{"conformer": "2", "shape": "C1-P2-C4-N5 -80°; N5-C6-S7-H28 164°", "energy_above_the_lowest_ev": 0.004}
{"conformer": "3", "shape": "C1-P2-C4-N5 -54°; N5-C6-S7-H28 160°", "energy_above_the_lowest_ev": 0.008}
{"conformer": "4", "shape": "C1-P2-C4-N5 48°; N5-C6-S7-H28 -55°", "energy_above_the_lowest_ev": 0.008}
{"conformer": "5", "shape": "C1-P2-C4-N5 48°; N5-C6-S7-H28 48°", "energy_above_the_lowest_ev": 0.029}

O=C(O)c1ccnc([C@H](O)c2ncc3c(n2)CCSCCC3)n1:

{"conformer": "1", "shape": "O1-C2-O3-H24 -179°; O1-C2-C4-C5 1°; N7-C8-C9-O10 -105°; C8-C9-O10-H28 -115°; C8-C9-C11-N12 119°; hydrogen bond O3-H···N23 2.00 Å; hydrogen bond O10-H···N12 1.98 Å", "energy_above_the_lowest_ev": 0.000}
{"conformer": "2", "shape": "O1-C2-O3-H24 180°; O1-C2-C4-C5 0°; N7-C8-C9-O10 -106°; C8-C9-O10-H28 -111°; C8-C9-C11-N12 -64°; hydrogen bond O3-H···N23 1.98 Å; hydrogen bond O10-H···N16 1.99 Å", "energy_above_the_lowest_ev": 0.025}
{"conformer": "3", "shape": "O1-C2-O3-H24 180°; O1-C2-C4-C5 -1°; N7-C8-C9-O10 -111°; C8-C9-O10-H28 -113°; C8-C9-C11-N12 -62°; hydrogen bond O3-H···N23 1.98 Å; hydrogen bond O10-H···N16 1.99 Å", "energy_above_the_lowest_ev": 0.166}
{"conformer": "4", "shape": "O1-C2-O3-H24 0°; O1-C2-C4-C5 -1°; N7-C8-C9-O10 -170°; C8-C9-O10-H28 -21°; C8-C9-C11-N12 -129°; hydrogen bond O10-H···N23 2.05 Å", "energy_above_the_lowest_ev": 0.207}

O=C(OCCc1ccccc1)c1cccc(O)c1:

{"conformer": "1", "shape": "O1-C2-O3-C4 -5°; C2-O3-C4-C5 -80°; O3-C4-C5-C6 -57°; C4-C5-C6-C7 -87°; O1-C2-C12-C13 172°", "energy_above_the_lowest_ev": 0.000}
{"conformer": "2", "shape": "O1-C2-O3-C4 -7°; C2-O3-C4-C5 -78°; O3-C4-C5-C6 -53°; C4-C5-C6-C7 94°; O1-C2-C12-C13 -11°", "energy_above_the_lowest_ev": 0.000}
{"conformer": "3", "shape": "O1-C2-O3-C4 -5°; C2-O3-C4-C5 -78°; O3-C4-C5-C6 -55°; C4-C5-C6-C7 -86°; O1-C2-C12-C13 -9°", "energy_above_the_lowest_ev": 0.001}
{"conformer": "4", "shape": "O1-C2-O3-C4 -1°; C2-O3-C4-C5 -82°; O3-C4-C5-C6 -177°; C4-C5-C6-C7 -85°; O1-C2-C12-C13 179°", "energy_above_the_lowest_ev": 0.001}
{"conformer": "5", "shape": "O1-C2-O3-C4 -3°; C2-O3-C4-C5 179°; O3-C4-C5-C6 61°; C4-C5-C6-C7 -96°; O1-C2-C12-C13 173°", "energy_above_the_lowest_ev": 0.012}